Acidities, computed (isolated molecules, 298.15 K, from a machine-learned potential, ±0.02 eV):

OCc1ccc2cc(Br)oc2c1:

{"ion_formed": "[O-]Cc1ccc2cc(Br)oc2c1", "atom": "O", "deprotonation_enthalpy_ev": 15.808}

OCc1ccc2cc(C3CC3)oc2c1:

{"ion_formed": "[O-]Cc1ccc2cc(C3CC3)oc2c1", "atom": "O", "deprotonation_enthalpy_ev": 16.026}

OCc1ccc2cc(CO)oc2c1:

{"ion_formed": "[O-]Cc1cc2ccc(CO)cc2o1", "atom": "O", "deprotonation_enthalpy_ev": 15.734}
{"ion_formed": "[O-]Cc1ccc2cc(CO)oc2c1", "atom": "O", "deprotonation_enthalpy_ev": 15.848}

OCc1ccc2cc(Cc3ccccc3)oc2c1:

{"ion_formed": "[O-]Cc1ccc2cc(Cc3ccccc3)oc2c1", "atom": "O", "deprotonation_enthalpy_ev": 15.967}